**Calculated bonds broken and formed (isolated molecules, 298.15 K, bond dissociation enthalpies in kJ/mol, ±2 kJ/mol)**

NCN1CCC(C(=O)O)C1 + hydrogen chloride (Cl) -> NC(Cl)N1CCC(C(=O)O)C1 + hydrogen ([H][H]): ΔH 29 kJ/mol
  broken: C-H in NCN1CCC(C(=O)O)C1 387, Cl-H in hydrogen chloride (Cl) 431
  formed: C-Cl in NC(Cl)N1CCC(C(=O)O)C1 354, H-H in hydrogen ([H][H]) 435